## Calculated proton affinities (gas phase, 298.15 K, machine-learned potential, ±2 kJ/mol)

### CC(=O)c1ccc(C(C)C)o1

| ion formed | atom | proton affinity (kJ/mol) |
| --- | --- | --- |
| CC(=[OH+])c1ccc(C(C)C)o1 | O | 900 |

### CC(=O)c1ccc(C(N)=O)o1

| ion formed | atom | proton affinity (kJ/mol) |
| --- | --- | --- |
| CC(=O)c1ccc(C(N)=[OH+])o1 | O | 870 |
| CC(=[OH+])c1ccc(C(N)=O)o1 | O | 851 |

### CC(=O)c1ccc(C=O)o1

| ion formed | atom | proton affinity (kJ/mol) |
| --- | --- | --- |
| CC(=O)c1ccc(C=[OH+])o1 | O | 829 |

### CC(=O)c1ccc(CO)o1

| ion formed | atom | proton affinity (kJ/mol) |
| --- | --- | --- |
| CC(=[OH+])c1ccc(CO)o1 | O | 884 |
| CC(=O)c1ccc(C[OH2+])o1 | O | 777 |

### CC(=O)c1ccc(Cc2ccccc2)o1

| ion formed | atom | proton affinity (kJ/mol) |
| --- | --- | --- |
| CC(=[OH+])c1ccc(Cc2ccccc2)o1 | O | 902 |

### CC(=O)c1ccc(S)o1

| ion formed | atom | proton affinity (kJ/mol) |
| --- | --- | --- |
| CC(=[OH+])c1ccc(S)o1 | O | 888 |
| CC(=O)c1ccc([SH2+])o1 | S | 747 |

### CC(C)(C)c1ccc(C(N)=O)o1

| ion formed | atom | proton affinity (kJ/mol) |
| --- | --- | --- |
| CC(C)(C)c1ccc(C(N)=[OH+])o1 | O | 905 |

### CC(C)(C)c1ccc(C=O)o1

| ion formed | atom | proton affinity (kJ/mol) |
| --- | --- | --- |
| CC(C)(C)c1ccc(C=[OH+])o1 | O | 881 |